# Enthalpies of homolysis (computed, gas phase, 298.15 K, some bonds left out, from a machine-learned potential, ±0.6 kcal/mol)

## COC1NCCC(OC(F)(F)F)C1[N+](=O)[O-]

bond: radicals formed, enthalpy of homolysis (kcal/mol)
C-F: COC1NCCC(O[C](F)F)C1[N+](=O)[O-] + [F] (fluorine atom), 127.9
C-O: COC1NCCC([O])C1[N+](=O)[O-] + F[C](F)F, 104.6
C-H: COC1NCCC(OC(F)(F)F)[C]1[N+](=O)[O-] + [H] (hydrogen atom), 103.1
C-H: COC1NC[CH]C(OC(F)(F)F)C1[N+](=O)[O-] + [H] (hydrogen atom), 101.9
C-H: COC1NCC[C](OC(F)(F)F)C1[N+](=O)[O-] + [H] (hydrogen atom), 98.5
C-H: [CH2]OC1NCCC(OC(F)(F)F)C1[N+](=O)[O-] + [H] (hydrogen atom), 98.1
C-O: COC1NCC[CH]C1[N+](=O)[O-] + [O]C(F)(F)F, 97.3
N-H: COC1[N]CCC(OC(F)(F)F)C1[N+](=O)[O-] + [H] (hydrogen atom), 97.2
C-H: COC1N[CH]CC(OC(F)(F)F)C1[N+](=O)[O-] + [H] (hydrogen atom), 95.0
C-H: CO[C]1NCCC(OC(F)(F)F)C1[N+](=O)[O-] + [H] (hydrogen atom), 93.4
C-O: [CH3] (methyl radical) + [O]C1NCCC(OC(F)(F)F)C1[N+](=O)[O-], 87.3
C-O: C[O] (methoxy radical) + O=[N+]([O-])C1[CH]NCCC1OC(F)(F)F, 82.2

## COC1NCCN1

C-H: [CH2]OC1NCCN1 + [H] (hydrogen atom), 96.6
N-H: COC1[N]CCN1 + [H] (hydrogen atom), 95.4
C-H: CO[C]1NCCN1 + [H] (hydrogen atom), 94.7
C-H: COC1N[CH]CN1 + [H] (hydrogen atom), 92.1
C-O: C[O] (methoxy radical) + [CH]1NCCN1, 88.0
C-O: [CH3] (methyl radical) + [O]C1NCCN1, 82.8

## COC1NCSC(Cl)(OC(=O)c2nnc(C(=O)O)o2)C1F

O-H: COC1NCSC(Cl)(OC(=O)c2nnc(C([O])=O)o2)C1F + [H] (hydrogen atom), 112.4
C-F: COC1[CH]C(Cl)(OC(=O)c2nnc(C(=O)O)o2)SCN1 + [F] (fluorine atom), 111.0
C-O: COC1NCSC(Cl)(OC(=O)c2nnc([C]=O)o2)C1F + [OH] (hydroxyl radical), 109.2
C-C: COC1NCSC(Cl)(O[C]=O)C1F + O=C(O)c1nn[c]o1, 108.8
C-C: COC1NCSC(Cl)(OC(=O)c2nn[c]o2)C1F + O=[C]O, 107.7
C-H: COC1NCSC(Cl)(OC(=O)c2nnc(C(=O)O)o2)[C]1F + [H] (hydrogen atom), 102.2
C-H: [CH2]OC1NCSC(Cl)(OC(=O)c2nnc(C(=O)O)o2)C1F + [H] (hydrogen atom), 99.4
N-H: COC1[N]CSC(Cl)(OC(=O)c2nnc(C(=O)O)o2)C1F + [H] (hydrogen atom), 98.0
C-H: CO[C]1NCSC(Cl)(OC(=O)c2nnc(C(=O)O)o2)C1F + [H] (hydrogen atom), 95.2
C-H: COC1N[CH]SC(Cl)(OC(=O)c2nnc(C(=O)O)o2)C1F + [H] (hydrogen atom), 94.8
C-O: [CH3] (methyl radical) + [O]C1NCSC(Cl)(OC(=O)c2nnc(C(=O)O)o2)C1F, 86.5
C-O: COC1NCSC([O])(Cl)C1F + O=[C]c1nnc(C(=O)O)o1, 86.4
C-O: COC1NCS[C](Cl)C1F + [O]C(=O)c1nnc(C(=O)O)o1, 79.4
C-Cl: COC1NCS[C](OC(=O)c2nnc(C(=O)O)o2)C1F + [Cl] (chlorine atom), 74.1

## COC1NCSCC1N

N-H: COC1NCSCC1[NH] + [H] (hydrogen atom), 101.1
C-H: [CH2]OC1NCSCC1N + [H] (hydrogen atom), 97.5
N-H: COC1[N]CSCC1N + [H] (hydrogen atom), 96.4
C-H: CO[C]1NCSCC1N + [H] (hydrogen atom), 96.2
C-H: COC1NCS[CH]C1N + [H] (hydrogen atom), 93.9
C-H: COC1NCSC[C]1N + [H] (hydrogen atom), 91.6
C-H: COC1N[CH]SCC1N + [H] (hydrogen atom), 91.4
C-N: COC1[CH]CSCN1 + [NH2] (amino radical), 88.2